Computed enthalpies of isomers (isolated molecules, 298.15 K)

**C11H14FNO3 (±0.011 eV)**

isomer: enthalpy above the lowest of these (eV)
CC(=O)NC[C@@H](O)[C@H](O)c1ccc(F)cc1: 0.000
CC(=O)NC[C@@H](O)[C@@H](O)c1ccc(F)cc1: 0.034

**C10H11NO (±0.02 eV)**

CC(=O)c1ccc(C2CC2)nc1: 0.000
CC(=O)c1ccnc(C2CC2)c1: 0.055
CC(=O)c1ccc(C2CC2)cn1: 0.069

**C6H13N (±0.014 eV)**

aminocyclohexane, NC1CCCCC1: 0.000
C[C@@H]1CC[C@@H](N)C1: 0.202
aminomethylcyclopentane, NCC1CCCC1: 0.341
CC[C@@H]1CC[C@H]1N: 0.940
C[C@@H]1CC[C@H]1CN: 1.033
dimethylaminocyclobutane, CN(C)C1CCC1: 1.484

**C4H9ClN2O2 (±0.018 eV)**

NC[C@@H](NCCl)C(=O)O: 0.000
COCNC(=O)NCCl: 0.298
CN(C)N(CCl)C(=O)O: 0.982
CN(C)N[C@@H](Cl)C(=O)O: 1.274